Conformers, computed (isolated molecules, atoms numbered as in the SMILES, hydrogens last, ±0.4 kJ/mol)

C=CN1[C@@H](C(=O)OC)C[C@H](SC)O[C@H]1P(C)C

conformer  shape                                                                                              energy above the lowest (kJ/mol)
1          C1-C2-N3-C4 5°; N3-C4-C5-O6 139°; C4-C5-O7-C8 -180°; C9-C10-S11-C12 73°; O13-C14-P15-C16 -70°      0.00
2          C1-C2-N3-C4 -172°; N3-C4-C5-O6 162°; C4-C5-O7-C8 -179°; C9-C10-S11-C12 79°; O13-C14-P15-C16 -161°  4.28
3          C1-C2-N3-C4 -3°; N3-C4-C5-O6 39°; C4-C5-O7-C8 -176°; C9-C10-S11-C12 75°; O13-C14-P15-C16 -52°      4.80
4          C1-C2-N3-C4 -126°; N3-C4-C5-O6 133°; C4-C5-O7-C8 -179°; C9-C10-S11-C12 74°; O13-C14-P15-C16 -77°   5.59
5          C1-C2-N3-C4 87°; N3-C4-C5-O6 123°; C4-C5-O7-C8 180°; C9-C10-S11-C12 -179°; O13-C14-P15-C16 62°     6.48

CSc1ccc(CCl)[nH]1

conformer  shape                                energy above the lowest (kJ/mol)
1          C1-S2-C3-C4 91°; C5-C6-C7-Cl8 -118°  0.00
2          C1-S2-C3-C4 -5°; C5-C6-C7-Cl8 118°   7.29

N#C[C@@](O)(CC(N)=O)[C@H]1CO1

conformer  shape                                                                                                                                                       energy above the lowest (kJ/mol)
1          C2-C3-O4-H12 80°; C2-C3-C5-C6 -64°; C3-C5-C6-N7 141°; C5-C6-N7-H15 -8°; C2-C3-C9-C10 112°; hydrogen bond O4-H···O8 1.83 Å                                   0.00
2          C2-C3-O4-H12 75°; C2-C3-C5-C6 -59°; C3-C5-C6-N7 136°; C5-C6-N7-H15 -176°; C2-C3-C9-C10 -145°; hydrogen bond O4-H···O8 1.89 Å                                5.28
3          C2-C3-O4-H12 -71°; C2-C3-C5-C6 174°; C3-C5-C6-N7 70°; C5-C6-N7-H15 -173°; C2-C3-C9-C10 -8°; hydrogen bond N7-H···O4 2.22 Å                                  9.79
4          C2-C3-O4-H12 -72°; C2-C3-C5-C6 64°; C3-C5-C6-N7 -107°; C5-C6-N7-H15 172°; C2-C3-C9-C10 -8°                                                                  10.20
5          C2-C3-O4-H12 -153°; C2-C3-C5-C6 -56°; C3-C5-C6-N7 -38°; C5-C6-N7-H15 4°; C2-C3-C9-C10 81°; hydrogen bond O4-H···O11 2.04 Å; hydrogen bond N7-H···O4 2.05 Å  12.07